Proton affinities, calculated (isolated molecules, 298.15 K, machine-learned potential, ±3 kJ/mol):

CC(C)C1NC(=O)C1c1ccc(N)cc1

ion formed: atom; proton affinity (kJ/mol)
- CC(C)C1NC(=[OH+])C1c1ccc(N)cc1: O; 909.0
- CC(C)C1NC(=O)C1c1ccc([NH3+])cc1: N; 888.1

CC(c1ccnc(N(C)C)c1)C1CCCC(B(O)O)CC1

- CC(c1cc[nH+]c(N(C)C)c1)C1CCCC(B(O)O)CC1: N; 995.1
- CC(c1ccnc([NH+](C)C)c1)C1CCCC(B(O)O)CC1: N; 948.3
- CC(c1ccnc(N(C)C)c1)C1CCCC(B(O)[OH2+])CC1: O; 780.7